Reaction energies, computed (isolated molecules, 298.15 K, machine-learned potential, ±0.03 eV)

| reaction | ΔH (eV) | Gibbs energy of reaction (eV) |
| --- | --- | --- |
| CCc1ccc(OC(C)=O)cc1 + chlorine (ClCl) -> CCc1ccc(OC(C)=O)cc1Cl + hydrogen chloride (Cl) | -1.282 | -1.241 |
| CCc1ccc(OC(C)=O)cc1 + chlorine (ClCl) -> CCc1ccc(OC(C)=O)c(Cl)c1 + hydrogen chloride (Cl) | -1.244 | -1.212 |
| CCc1ccc(S(C)(=O)=O)cc1 + chlorine (ClCl) -> CC(Cl)c1ccc(S(C)(=O)=O)cc1 + hydrogen chloride (Cl) | -1.275 | -1.234 |
| CCc1ccc(S(C)(=O)=O)cc1 + methane (C) -> ethane (CC) + Cc1ccc(S(C)(=O)=O)cc1 | 0.115 | 0.059 |
| CCc1ccc(S)cc1 + chlorine (ClCl) -> CCc1ccc(S)c(Cl)c1 + hydrogen chloride (Cl) | -1.284 | -1.245 |
| CCc1ccc(S)cc1 + chlorine (ClCl) -> CCc1ccc(S)cc1Cl + hydrogen chloride (Cl) | -1.292 | -1.251 |
| CN(C)c1ccc(-c2ccccc2)cc1 + nitric acid (O[N+](=O)[O-]) -> CN(C)c1ccc(-c2ccccc2)c([N+](=O)[O-])c1 + water (O) | -1.180 | -1.123 |
| CN(C)c1ccc(-c2ccccc2)cc1 + chlorine (ClCl) -> CN(C)c1ccc(-c2ccccc2Cl)cc1 + hydrogen chloride (Cl) | -1.211 | -1.181 |